# Calculated proton affinities (gas phase, 298.15 K, ±1.9 kJ/mol)

## CN=CC(C)=O

{"ion_formed": "C[NH+]=CC(C)=O", "atom": "N", "proton_affinity_kj_per_mol": 895.3}
{"ion_formed": "CN=CC(C)=[OH+]", "atom": "O", "proton_affinity_kj_per_mol": 837.3}

## N#CCC(N)CF

{"ion_formed": "N#CCC([NH3+])CF", "atom": "N", "proton_affinity_kj_per_mol": 870.0}
{"ion_formed": "[NH+]#CCC(N)CF", "atom": "N", "proton_affinity_kj_per_mol": 808.5}

## C[Si](C)(C)CC#CO

{"ion_formed": "C[Si](C)(C)CC#C[OH2+]", "atom": "O", "proton_affinity_kj_per_mol": 680.9}

## NCc1cccnc1O[N+](=O)[O-]

{"ion_formed": "NCc1ccc[nH+]c1O[N+](=O)[O-]", "atom": "N", "proton_affinity_kj_per_mol": 919.4}
{"ion_formed": "[NH3+]Cc1cccnc1O[N+](=O)[O-]", "atom": "N", "proton_affinity_kj_per_mol": 905.1}